Computed bond dissociation enthalpies (isolated molecules, 298.15 K, some bonds left out, ±2 kJ/mol):

**O=[N+]([O-])c1nc(OC(F)(F)F)co1**

bond	radicals formed	bond dissociation enthalpy (kJ/mol)
C-N	O=[N+][O-] + FC(F)(F)Oc1co[c]n1	283.2
C-O	[O]c1coc([N+](=O)[O-])n1 + F[C](F)F	319.5
C-O	O=[N+]([O-])c1n[c]co1 + [O]C(F)(F)F	473.4
C-H	O=[N+]([O-])c1nc(OC(F)(F)F)[c]o1 + [H]	520.3
C-F	O=[N+]([O-])c1nc(O[C](F)F)co1 + [F]	532.5

**O=[N+]([O-])c1nc2c(c3ncoc13)CCC2**

bond	radicals formed	bond dissociation enthalpy (kJ/mol)
C-H	O=[N+]([O-])c1nc2c(c3ncoc13)[CH]CC2 + [H]	354.6
C-H	O=[N+]([O-])c1nc2c(c3ncoc13)CC[CH]2 + [H]	370.6
C-H	O=[N+]([O-])c1nc2c(c3ncoc13)C[CH]C2 + [H]	406.9
C-H	O=[N+]([O-])c1nc2c(c3n[c]oc13)CCC2 + [H]	498.3

**O=[N+]([O-])c1ncccc1OCB(O)O**

bond	radicals formed	bond dissociation enthalpy (kJ/mol)
C-O	[O]c1cccnc1[N+](=O)[O-] + [CH2]B(O)O	263.9
C-H	O=[N+]([O-])c1ncccc1O[CH]B(O)O + [H]	378.5
C-O	O=[N+]([O-])c1[c]cccn1 + [O]CB(O)O	401.5
C-B	[CH2]Oc1cccnc1[N+](=O)[O-] + O[B]O	421.9
C-H	O=[N+]([O-])c1n[c]ccc1OCB(O)O + [H]	459.7
C-H	O=[N+]([O-])c1ncc[c]c1OCB(O)O + [H]	474.0
C-H	O=[N+]([O-])c1nc[c]cc1OCB(O)O + [H]	476.1
O-H	[O]B(O)COc1cccnc1[N+](=O)[O-] + [H]	490.2
B-O	O=[N+]([O-])c1ncccc1OC[B]O + [OH]	631.8

**O=[N+]([O-])c1ncn[nH]1**

bond	radicals formed	bond dissociation enthalpy (kJ/mol)
C-N	O=[N+][O-] + [c]1ncn[nH]1	295.9
N-H	O=[N+]([O-])C1=NC=N[N]1 + [H]	476.0
C-H	O=[N+]([O-])c1n[c]n[nH]1 + [H]	502.7

**O=[N+]([O-])c1ncsn1**

bond	radicals formed	bond dissociation enthalpy (kJ/mol)
C-N	O=[N+][O-] + [c]1ncsn1	270.4
C-H	O=[N+]([O-])c1n[c]sn1 + [H]	476.5

**O=[N+]([O-])c1nn[nH]n1**

bond	radicals formed	bond dissociation enthalpy (kJ/mol)
C-N	O=[N+][O-] + [c]1nn[nH]n1	291.2
N-H	O=[N+]([O-])C1=N[N]N=N1 + [H]	487.0